**Bond lengths and angles (computed, isolated molecules, atoms numbered as in the SMILES, hydrogens last)**

CC[C@H](c1cnc([C@H](C)S)n1C(=O)O)[C@H]1NOC[C@H]1B(O)O

{"bond": "C1-C2", "length_angstrom": 1.523}
{"bond": "C2-C3", "length_angstrom": 1.535}
{"bond": "C3-C4", "length_angstrom": 1.501}
{"bond": "C4:C5", "length_angstrom": 1.361}
{"bond": "C5:N6", "length_angstrom": 1.382}
{"bond": "N6:C7", "length_angstrom": 1.298}
{"bond": "C7-C8", "length_angstrom": 1.492}
{"bond": "C8-C9", "length_angstrom": 1.521}
{"bond": "C8-S10", "length_angstrom": 1.844}
{"bond": "C7:N11", "length_angstrom": 1.398}
{"bond": "N11-C12", "length_angstrom": 1.388}
{"bond": "C12=O13", "length_angstrom": 1.206}
{"bond": "C12-O14", "length_angstrom": 1.336}
{"bond": "C3-C15", "length_angstrom": 1.535}
{"bond": "C15-N16", "length_angstrom": 1.481}
{"bond": "N16-O17", "length_angstrom": 1.447}
{"bond": "O17-C18", "length_angstrom": 1.419}
{"bond": "C18-C19", "length_angstrom": 1.530}
{"bond": "C19-B20", "length_angstrom": 1.582}
{"bond": "B20-O21", "length_angstrom": 1.357}
{"bond": "B20-O22", "length_angstrom": 1.377}
{"bond": "N11:C4", "length_angstrom": 1.412}
{"bond": "C19-C15", "length_angstrom": 1.558}

{"angle": "C1-C2-C3", "value_degrees": 113.8}
{"angle": "C2-C3-C4", "value_degrees": 110.8}
{"angle": "C2-C3-C15", "value_degrees": 112.2}
{"angle": "C4-C3-C15", "value_degrees": 112.0}
{"angle": "C3-C4-C5", "value_degrees": 130.8}
{"angle": "C3-C4-N11", "value_degrees": 124.6}
{"angle": "C5-C4-N11", "value_degrees": 104.2}
{"angle": "C4-C5-N6", "value_degrees": 111.8}
{"angle": "C5-N6-C7", "value_degrees": 106.4}
{"angle": "N6-C7-C8", "value_degrees": 124.0}
{"angle": "N6-C7-N11", "value_degrees": 110.9}
{"angle": "C8-C7-N11", "value_degrees": 125.1}
{"angle": "C7-C8-C9", "value_degrees": 111.0}
{"angle": "C7-C8-S10", "value_degrees": 110.5}

C=CCOc1ncc(O)nn1

{"bond": "C1=C2", "length_angstrom": 1.330}
{"bond": "C2-C3", "length_angstrom": 1.491}
{"bond": "C3-O4", "length_angstrom": 1.427}
{"bond": "O4-C5", "length_angstrom": 1.332}
{"bond": "C5:N6", "length_angstrom": 1.351}
{"bond": "N6:C7", "length_angstrom": 1.306}
{"bond": "C7:C8", "length_angstrom": 1.410}
{"bond": "C8-O9", "length_angstrom": 1.344}
{"bond": "C8:N10", "length_angstrom": 1.306}
{"bond": "N10:N11", "length_angstrom": 1.346}
{"bond": "N11:C5", "length_angstrom": 1.317}

{"angle": "C1-C2-C3", "value_degrees": 125.5}
{"angle": "C2-C3-O4", "value_degrees": 108.8}
{"angle": "C3-O4-C5", "value_degrees": 116.5}
{"angle": "O4-C5-N6", "value_degrees": 113.4}
{"angle": "O4-C5-N11", "value_degrees": 119.6}
{"angle": "N6-C5-N11", "value_degrees": 127.0}
{"angle": "C5-N6-C7", "value_degrees": 114.8}
{"angle": "N6-C7-C8", "value_degrees": 120.1}
{"angle": "C7-C8-O9", "value_degrees": 118.9}
{"angle": "C7-C8-N10", "value_degrees": 121.9}
{"angle": "O9-C8-N10", "value_degrees": 119.2}
{"angle": "C8-N10-N11", "value_degrees": 118.5}
{"angle": "N10-N11-C5", "value_degrees": 117.6}

NCNCc1nnccc1O/C=N/O

{"bond": "N1-C2", "length_angstrom": 1.442}
{"bond": "C2-N3", "length_angstrom": 1.464}
{"bond": "N3-C4", "length_angstrom": 1.451}
{"bond": "C4-C5", "length_angstrom": 1.516}
{"bond": "C5:N6", "length_angstrom": 1.332}
{"bond": "N6:N7", "length_angstrom": 1.331}
{"bond": "N7:C8", "length_angstrom": 1.328}
{"bond": "C8:C9", "length_angstrom": 1.393}
{"bond": "C9:C10", "length_angstrom": 1.370}
{"bond": "C10-O11", "length_angstrom": 1.386}
{"bond": "O11-C12", "length_angstrom": 1.354}
{"bond": "C12=N13", "length_angstrom": 1.267}
{"bond": "N13-O14", "length_angstrom": 1.404}
{"bond": "C10:C5", "length_angstrom": 1.397}

{"angle": "N1-C2-N3", "value_degrees": 113.1}
{"angle": "C2-N3-C4", "value_degrees": 112.5}
{"angle": "N3-C4-C5", "value_degrees": 114.4}
{"angle": "C4-C5-N6", "value_degrees": 115.3}
{"angle": "C4-C5-C10", "value_degrees": 123.8}
{"angle": "N6-C5-C10", "value_degrees": 120.8}
{"angle": "C5-N6-N7", "value_degrees": 121.3}
{"angle": "N6-N7-C8", "value_degrees": 119.0}
{"angle": "N7-C8-C9", "value_degrees": 123.6}
{"angle": "C8-C9-C10", "value_degrees": 116.3}
{"angle": "C9-C10-O11", "value_degrees": 119.9}
{"angle": "C9-C10-C5", "value_degrees": 119.0}
{"angle": "O11-C10-C5", "value_degrees": 121.0}
{"angle": "C10-O11-C12", "value_degrees": 116.1}

NCNCc1nnccc1O/C=N\O

{"bond": "N1-C2", "length_angstrom": 1.447}
{"bond": "C2-N3", "length_angstrom": 1.460}
{"bond": "N3-C4", "length_angstrom": 1.465}
{"bond": "C4-C5", "length_angstrom": 1.501}
{"bond": "C5:N6", "length_angstrom": 1.327}
{"bond": "N6:N7", "length_angstrom": 1.335}
{"bond": "N7:C8", "length_angstrom": 1.327}
{"bond": "C8:C9", "length_angstrom": 1.395}
{"bond": "C9:C10", "length_angstrom": 1.373}
{"bond": "C10-O11", "length_angstrom": 1.366}
{"bond": "O11-C12", "length_angstrom": 1.382}
{"bond": "C12=N13", "length_angstrom": 1.270}
{"bond": "N13-O14", "length_angstrom": 1.368}
{"bond": "C10:C5", "length_angstrom": 1.402}

{"angle": "N1-C2-N3", "value_degrees": 107.3}
{"angle": "C2-N3-C4", "value_degrees": 113.1}
{"angle": "N3-C4-C5", "value_degrees": 109.7}
{"angle": "C4-C5-N6", "value_degrees": 117.6}
{"angle": "C4-C5-C10", "value_degrees": 120.3}
{"angle": "N6-C5-C10", "value_degrees": 122.0}
{"angle": "C5-N6-N7", "value_degrees": 120.6}
{"angle": "N6-N7-C8", "value_degrees": 118.7}
{"angle": "N7-C8-C9", "value_degrees": 124.4}
{"angle": "C8-C9-C10", "value_degrees": 116.0}
{"angle": "C9-C10-O11", "value_degrees": 124.9}
{"angle": "C9-C10-C5", "value_degrees": 118.2}
{"angle": "O11-C10-C5", "value_degrees": 116.9}
{"angle": "C10-O11-C12", "value_degrees": 116.7}

O=S(=O)(c1ccccc1)[C@H]1CCCCO1

{"bond": "O1=S2", "length_angstrom": 1.436}
{"bond": "S2=O3", "length_angstrom": 1.432}
{"bond": "S2-C4", "length_angstrom": 1.760}
{"bond": "C4:C5", "length_angstrom": 1.391}
{"bond": "C5:C6", "length_angstrom": 1.389}
{"bond": "C6:C7", "length_angstrom": 1.392}
{"bond": "C7:C8", "length_angstrom": 1.391}
{"bond": "C8:C9", "length_angstrom": 1.390}
{"bond": "S2-C10", "length_angstrom": 1.800}
{"bond": "C10-C11", "length_angstrom": 1.520}
{"bond": "C11-C12", "length_angstrom": 1.527}
{"bond": "C12-C13", "length_angstrom": 1.525}
{"bond": "C13-C14", "length_angstrom": 1.516}
{"bond": "C14-O15", "length_angstrom": 1.426}
{"bond": "C9:C4", "length_angstrom": 1.391}
{"bond": "O15-C10", "length_angstrom": 1.403}

{"angle": "O1-S2-O3", "value_degrees": 120.8}
{"angle": "O1-S2-C4", "value_degrees": 108.7}
{"angle": "O1-S2-C10", "value_degrees": 105.6}
{"angle": "O3-S2-C4", "value_degrees": 108.4}
{"angle": "O3-S2-C10", "value_degrees": 108.3}
{"angle": "C4-S2-C10", "value_degrees": 103.6}
{"angle": "S2-C4-C5", "value_degrees": 119.2}
{"angle": "S2-C4-C9", "value_degrees": 119.1}
{"angle": "C5-C4-C9", "value_degrees": 121.7}
{"angle": "C4-C5-C6", "value_degrees": 118.8}
{"angle": "C5-C6-C7", "value_degrees": 120.1}
{"angle": "C6-C7-C8", "value_degrees": 120.5}
{"angle": "C7-C8-C9", "value_degrees": 120.0}
{"angle": "C8-C9-C4", "value_degrees": 118.9}